# Acidities, computed (gas phase, 298.15 K, ±2 kJ/mol)

## NCC(C(=O)NCCl)C(F)(F)F

ion formed: atom; deprotonation enthalpy (kJ/mol)
NCC(C(=O)[N-]CCl)C(F)(F)F: N; 1424
NC[C-](C(=O)NCCl)C(F)(F)F: C; 1443

## NCC(Cc1ccccc1)C(=O)NCC(N)=O

NCC(Cc1ccccc1)C(=O)[N-]CC(N)=O: N; 1436
[NH-]C(=O)CNC(=O)C(CN)Cc1ccccc1: N; 1463
NC[C-](Cc1ccccc1)C(=O)NCC(N)=O: C; 1500
NCC(Cc1ccccc1)C(=O)N[CH-]C(N)=O: C; 1512